Calculated acidities (gas phase, 298.15 K, ±2 kJ/mol)

SC1(Cl)COc2conc2C1:

ion formed,atom,deprotonation enthalpy (kJ/mol)
[S-]C1(Cl)COc2conc2C1,S,1369

SC12CCCCCC1CNCN2:

ion formed,atom,deprotonation enthalpy (kJ/mol)
[S-]C12CCCCCC1CNCN2,S,1439
SC12CCCCCC1C[N-]CN2,N,1602

SC12CCNC1NCS2:

ion formed,atom,deprotonation enthalpy (kJ/mol)
[S-]C12CCNC1NCS2,S,1437
SC12CC[N-]C1NCS2,N,1565

SC1C2CCC12:

ion formed,atom,deprotonation enthalpy (kJ/mol)
[S-]C1C2CCC12,S,1472